## Calculated electron affinities of radicals (isolated molecules, 298.15 K, ±1.9 kJ/mol)

radical: anion, electron affinity (kJ/mol)
C=CC1C[C]1C#N: C=CC1C[C-]1C#N, 187
C=CC1C[C]1C(=O)O: C=CC1C[C-]1C(=O)O, 190
C=CC1CC1C([O])=O: C=CC1CC1C(=O)[O-], 338
C=CC1C[C]1C(=O)OC: C=CC1C[C-]1C(=O)OC, 166
C=CC1C[C]1C(N)=O: C=CC1C[C-]1C(N)=O, 168
C=CC1CC1C([NH])=O: C=CC1CC1C([NH-])=O, 285